## Calculated conformers of COC(=O)[C@@H]1CCC[C@@H]1OC(F)(F)F (isolated molecules, atoms numbered as in the SMILES, hydrogens last, ±0.004 eV)

conformer: shape, relative energy (eV)
1: C1-O2-C3-O4 3°; O2-C3-C5-C6 177°; C8-C9-O10-C11 101°; C9-O10-C11-F12 64°, 0.000
2: C1-O2-C3-O4 3°; O2-C3-C5-C6 -150°; C8-C9-O10-C11 149°; C9-O10-C11-F12 54°, 0.027
3: C1-O2-C3-O4 -1°; O2-C3-C5-C6 -9°; C8-C9-O10-C11 99°; C9-O10-C11-F12 -178°, 0.048
4: C1-O2-C3-O4 3°; O2-C3-C5-C6 -144°; C8-C9-O10-C11 93°; C9-O10-C11-F12 65°, 0.055